Distorted molecules, calculated positions (Å), displacements from the relaxed shape (Å), forces (eV/Å, ±0.009) and work on the way back, half of force times distance (eV). Atoms in the order of the SMILES, hydrogens last

Cc1ccc(C(=O)CC(N)=O)cc1:

| atom | x (Å) | y (Å) | z (Å) | dx (Å) | dy (Å) | dz (Å) | Fx (eV/Å) | Fy (eV/Å) | Fz (eV/Å) | work (eV) |
| --- | --- | --- | --- | --- | --- | --- | --- | --- | --- | --- |
| C1 | -0.940 | -0.583 | 3.896 | -0.015 | -0.002 | -0.008 | -0.777 | 0.457 | -0.024 | -0.005 |
| C2 | -0.651 | -0.511 | 2.390 | 0.073 | -0.012 | -0.030 | -8.573 | -1.810 | 5.899 | 0.391 |
| C3 | -1.758 | -0.751 | 1.580 | 0.025 | 0.005 | 0.036 | -1.660 | -0.016 | -0.916 | 0.037 |
| C4 | -1.567 | -0.627 | 0.226 | 0.035 | 0.072 | 0.054 | -7.263 | -2.565 | -0.775 | 0.240 |
| C5 | -0.405 | -0.365 | -0.319 | -0.061 | 0.036 | 0.039 | 5.106 | 1.608 | -1.200 | 0.150 |
| C6 | -0.152 | -0.248 | -1.724 | 0.039 | 0.077 | 0.106 | -5.566 | -1.484 | -6.311 | 0.500 |
| O7 | -1.170 | -0.350 | -2.631 | -0.014 | -0.090 | -0.059 | 4.108 | 0.787 | 4.401 | 0.194 |
| C8 | 1.171 | -0.200 | -2.394 | -0.036 | 0.073 | 0.025 | 2.714 | -3.782 | -0.443 | 0.192 |
| C9 | 1.689 | 1.155 | -2.604 | 0.026 | -0.021 | -0.053 | 0.015 | 2.211 | 2.170 | 0.081 |
| N10 | 0.877 | 1.942 | -3.366 | -0.011 | 0.020 | 0.010 | -1.638 | -1.720 | -1.176 | 0.014 |
| O11 | 2.605 | 1.581 | -1.891 | -0.037 | -0.023 | 0.082 | -0.382 | -0.064 | -1.365 | 0.048 |
| C12 | 0.680 | -0.107 | 0.498 | -0.040 | 0.035 | -0.010 | 0.750 | 0.124 | 2.362 | 0.025 |
| C13 | 0.469 | -0.215 | 1.951 | -0.053 | -0.033 | 0.068 | 9.493 | 2.800 | -5.884 | 0.498 |
| H14 | -0.293 | 0.036 | 4.481 | -0.078 | -0.018 | 0.050 | 0.774 | 0.530 | 0.082 | 0.033 |
| H15 | -0.740 | -1.587 | 4.248 | 0.040 | 0.016 | -0.008 | -0.467 | -0.300 | 0.129 | 0.012 |
| H16 | -1.967 | -0.201 | 4.190 | -0.034 | 0.075 | 0.009 | 0.994 | -0.922 | -0.660 | 0.054 |
| H17 | -2.807 | -0.959 | 1.961 | -0.049 | 0.038 | 0.015 | 1.736 | 0.203 | -0.269 | 0.041 |
| H18 | -2.468 | -0.911 | -0.531 | -0.047 | -0.028 | -0.023 | 2.157 | 0.965 | 1.916 | 0.086 |
| H19 | 1.977 | -0.862 | -1.838 | 0.038 | -0.064 | -0.022 | -1.512 | 1.716 | -0.692 | 0.076 |
| H20 | 1.182 | -0.722 | -3.406 | 0.033 | -0.002 | 0.003 | -0.896 | 0.613 | 1.205 | 0.014 |
| H21 | -0.022 | 1.570 | -3.794 | -0.024 | 0.004 | -0.106 | 1.983 | 0.425 | 1.001 | 0.076 |
| H22 | 1.009 | 2.915 | -3.436 | -0.052 | 0.005 | -0.024 | 0.462 | 0.903 | 0.111 | 0.011 |
| H23 | 1.663 | 0.228 | 0.101 | -0.030 | 0.102 | -0.017 | -0.867 | -0.393 | 0.350 | 0.010 |
| H24 | 1.362 | 0.047 | 2.536 | 0.015 | 0.009 | -0.011 | -0.694 | -0.285 | 0.091 | 0.007 |

Sum of the work: 2.785 eV. Energy above the relaxed shape: 2.770 eV

CC(C)(C)[C@@H]1C(=O)OC[C@@H]1OC(F)(F)F:

| atom | x (Å) | y (Å) | z (Å) | dx (Å) | dy (Å) | dz (Å) | Fx (eV/Å) | Fy (eV/Å) | Fz (eV/Å) | work (eV) |
| --- | --- | --- | --- | --- | --- | --- | --- | --- | --- | --- |
| C1 | -0.107 | 1.645 | -1.247 | 0.017 | 0.011 | -0.013 | -0.317 | -0.431 | 2.026 | 0.018 |
| C2 | -0.968 | 0.423 | -0.798 | -0.014 | 0.000 | 0.010 | 1.653 | -0.215 | -1.373 | 0.018 |
| C3 | -1.804 | -0.047 | -1.986 | 0.023 | -0.035 | 0.003 | -1.024 | 1.730 | 0.008 | 0.042 |
| C4 | -1.831 | 0.791 | 0.341 | 0.033 | -0.010 | -0.021 | -1.601 | -0.124 | 1.153 | 0.038 |
| C5 | -0.001 | -0.750 | -0.468 | -0.004 | -0.014 | 0.010 | 0.296 | 0.805 | -0.851 | 0.010 |
| C6 | -0.622 | -1.974 | 0.147 | -0.014 | 0.006 | -0.011 | 3.997 | 0.427 | 0.897 | 0.032 |
| O7 | -1.696 | -2.387 | 0.080 | 0.030 | 0.005 | -0.006 | -3.352 | -1.279 | -0.175 | 0.053 |
| O8 | 0.393 | -2.641 | 0.856 | 0.035 | 0.001 | 0.007 | -0.933 | 0.535 | -0.623 | 0.018 |
| C9 | 1.616 | -1.907 | 0.709 | 0.013 | 0.037 | -0.044 | -0.095 | -1.094 | 1.902 | 0.063 |
| C10 | 1.238 | -0.494 | 0.390 | -0.001 | 0.018 | 0.007 | -0.185 | -0.883 | -1.417 | 0.013 |
| O11 | 0.874 | 0.228 | 1.520 | 0.003 | 0.004 | -0.044 | -0.072 | 1.262 | 1.792 | 0.037 |
| C12 | 1.847 | 0.931 | 2.153 | -0.009 | 0.013 | 0.007 | 0.559 | -0.670 | -0.820 | 0.010 |
| F13 | 1.372 | 1.470 | 3.259 | -0.013 | 0.002 | 0.013 | 0.142 | -0.188 | -0.659 | 0.005 |
| F14 | 2.359 | 1.895 | 1.347 | 0.029 | 0.004 | -0.010 | -0.405 | -0.393 | 0.743 | 0.010 |
| F15 | 2.894 | 0.124 | 2.464 | -0.015 | -0.031 | -0.006 | -0.465 | 0.617 | 0.086 | 0.006 |
| H16 | -0.745 | 2.430 | -1.589 | 0.041 | 0.000 | -0.014 | -0.558 | 0.514 | -0.231 | 0.010 |
| H17 | 0.553 | 1.397 | -2.044 | 0.010 | 0.016 | 0.016 | 0.712 | -0.282 | -0.552 | 0.003 |
| H18 | 0.446 | 2.044 | -0.358 | -0.027 | 0.017 | 0.055 | -0.230 | -0.313 | -0.909 | 0.025 |
| H19 | -2.516 | 0.778 | -2.285 | -0.008 | -0.016 | -0.027 | 0.672 | -0.787 | 0.286 | 0.000 |
| H20 | -2.395 | -0.895 | -1.714 | 0.019 | -0.002 | 0.023 | -0.334 | -0.611 | 0.057 | 0.002 |
| H21 | -1.202 | -0.267 | -2.847 | 0.011 | -0.028 | 0.016 | 0.361 | -0.187 | -0.364 | -0.002 |
| H22 | -1.291 | 1.155 | 1.211 | 0.008 | -0.006 | -0.006 | 0.054 | -0.150 | -0.014 | -0.001 |
| H23 | -2.527 | 1.573 | 0.055 | 0.011 | -0.023 | 0.014 | -0.008 | 0.317 | -0.214 | 0.005 |
| H24 | -2.500 | -0.045 | 0.637 | -0.029 | 0.003 | -0.036 | 0.594 | 0.312 | -0.012 | 0.008 |
| H25 | 0.423 | -1.111 | -1.439 | 0.017 | -0.013 | -0.005 | -0.292 | 0.200 | 0.519 | 0.005 |
| H26 | 2.108 | -1.995 | 1.685 | 0.000 | 0.026 | -0.023 | 0.079 | 0.116 | -0.382 | -0.006 |
| H27 | 2.207 | -2.415 | -0.029 | -0.006 | -0.016 | 0.000 | 0.392 | 0.162 | -0.585 | 0.002 |
| H28 | 2.030 | -0.026 | -0.156 | -0.008 | -0.037 | -0.018 | 0.362 | 0.612 | -0.286 | 0.010 |

Sum of the work: 0.436 eV. Energy above the relaxed shape: 0.430 eV

COC(=O)C[C@@H](N=O)C(C)(C)C:

| atom | x (Å) | y (Å) | z (Å) | dx (Å) | dy (Å) | dz (Å) | Fx (eV/Å) | Fy (eV/Å) | Fz (eV/Å) | work (eV) |
| --- | --- | --- | --- | --- | --- | --- | --- | --- | --- | --- |
| C1 | 4.327 | 0.416 | 1.100 | 0.000 | 0.000 | 0.000 | 0.017 | 0.043 | 0.007 | 0.000 |
| O2 | 2.961 | 0.836 | 1.015 | 0.000 | 0.000 | 0.000 | 0.017 | -0.003 | 0.005 | 0.000 |
| C3 | 2.193 | 0.055 | 0.246 | 0.000 | 0.000 | 0.000 | -0.073 | 0.064 | 0.034 | 0.000 |
| O4 | 2.604 | -0.909 | -0.348 | 0.000 | 0.000 | 0.000 | 0.032 | -0.074 | -0.048 | 0.000 |
| C5 | 0.778 | 0.568 | 0.176 | 0.000 | 0.000 | 0.000 | 0.018 | -0.029 | -0.036 | 0.000 |
| C6 | -0.204 | -0.554 | -0.098 | 0.000 | 0.000 | 0.000 | 0.006 | 0.162 | -0.162 | 0.000 |
| N7 | -0.289 | -1.517 | 1.047 | 0.000 | 0.000 | 0.000 | -0.039 | -0.008 | 0.040 | 0.000 |
| O8 | 0.498 | -1.299 | 1.936 | 0.000 | 0.000 | 0.000 | -0.026 | -0.001 | -0.056 | 0.000 |
| C9 | -1.644 | -0.130 | -0.463 | 0.000 | 0.000 | 0.000 | -0.599 | -2.440 | 1.133 | 0.000 |
| C10 | -2.304 | 0.605 | 0.704 | 0.000 | 0.000 | 0.000 | -0.002 | 0.188 | -0.353 | 0.000 |
| C11 | -1.747 | 0.490 | -1.755 | -0.136 | -0.291 | -0.065 | 3.433 | 7.724 | 1.481 | 1.405 |
| C12 | -2.461 | -1.376 | -0.809 | 0.000 | 0.000 | 0.000 | -0.332 | -1.193 | 1.022 | 0.000 |
| H13 | 4.386 | -0.579 | 1.532 | 0.000 | 0.000 | 0.000 | -0.004 | -0.018 | 0.010 | 0.000 |
| H14 | 4.816 | 1.142 | 1.740 | 0.000 | 0.000 | 0.000 | -0.015 | -0.017 | -0.016 | 0.000 |
| H15 | 4.781 | 0.403 | 0.113 | 0.000 | 0.000 | 0.000 | 0.003 | 0.004 | 0.004 | 0.000 |
| H16 | 0.747 | 1.287 | -0.643 | 0.000 | 0.000 | 0.000 | -0.048 | 0.020 | -0.006 | 0.000 |
| H17 | 0.547 | 1.098 | 1.096 | 0.000 | 0.000 | 0.000 | -0.006 | 0.012 | -0.002 | 0.000 |
| H18 | 0.179 | -1.181 | -0.911 | 0.000 | 0.000 | 0.000 | 0.016 | -0.021 | 0.012 | 0.000 |
| H19 | -1.763 | 1.515 | 0.964 | 0.000 | 0.000 | 0.000 | 0.013 | 0.023 | -0.052 | 0.000 |
| H20 | -3.321 | 0.890 | 0.432 | 0.000 | 0.000 | 0.000 | -0.017 | 0.014 | 0.012 | 0.000 |
| H21 | -2.359 | -0.028 | 1.590 | 0.000 | 0.000 | 0.000 | 0.039 | -0.047 | -0.082 | 0.000 |
| H22 | -1.057 | 0.318 | -2.508 | 0.000 | 0.000 | 0.000 | 0.833 | -1.348 | -1.525 | 0.000 |
| H23 | -1.164 | 1.749 | -1.474 | 0.000 | 0.000 | 0.000 | -1.298 | -2.685 | -0.852 | 0.000 |
| H24 | -2.630 | 0.961 | -2.034 | 0.000 | 0.000 | 0.000 | -1.917 | -0.175 | -0.628 | 0.000 |
| H25 | -2.528 | -2.059 | 0.034 | 0.000 | 0.000 | 0.000 | -0.115 | -0.192 | -0.015 | 0.000 |
| H26 | -3.470 | -1.081 | -1.099 | 0.000 | 0.000 | 0.000 | 0.046 | -0.011 | 0.044 | 0.000 |
| H27 | -2.013 | -1.912 | -1.647 | 0.000 | 0.000 | 0.000 | 0.018 | 0.007 | 0.029 | 0.000 |

Sum of the work: 1.405 eV. Energy above the relaxed shape: 1.837 eV

CC(=O)Nc1cc(-c2ccc(F)cc2)no1:

| atom | x (Å) | y (Å) | z (Å) | dx (Å) | dy (Å) | dz (Å) | Fx (eV/Å) | Fy (eV/Å) | Fz (eV/Å) | work (eV) |
| --- | --- | --- | --- | --- | --- | --- | --- | --- | --- | --- |
| C1 | 1.135 | -0.880 | 4.971 | -0.068 | -0.001 | -0.029 | 2.887 | 0.955 | 3.868 | 0.155 |
| C2 | 0.942 | -0.892 | 3.567 | -0.016 | -0.040 | 0.053 | -0.259 | 0.817 | -2.043 | 0.068 |
| O3 | 1.263 | -1.774 | 2.822 | 0.035 | 0.004 | 0.040 | 0.307 | -1.621 | -0.643 | 0.011 |
| N4 | 0.425 | 0.248 | 3.075 | 0.044 | -0.059 | 0.033 | -2.080 | 3.311 | -1.410 | 0.167 |
| C5 | 0.010 | 0.498 | 1.738 | -0.052 | -0.021 | 0.018 | 2.642 | -2.659 | 0.553 | 0.036 |
| C6 | 0.220 | -0.266 | 0.598 | 0.038 | -0.058 | 0.014 | -1.527 | 2.531 | -0.216 | 0.104 |
| C7 | -0.342 | 0.604 | -0.444 | 0.018 | -0.062 | -0.039 | -0.027 | 0.671 | 3.802 | 0.095 |
| C8 | -0.519 | 0.381 | -1.856 | -0.027 | -0.039 | -0.010 | -0.324 | 1.685 | -1.872 | 0.019 |
| C9 | -0.029 | -0.800 | -2.460 | 0.028 | -0.015 | -0.063 | 0.642 | 0.008 | 7.070 | 0.214 |
| C10 | -0.124 | -1.009 | -3.731 | 0.049 | 0.018 | 0.030 | -0.606 | -2.731 | -7.004 | 0.144 |
| C11 | -0.736 | -0.040 | -4.570 | -0.007 | 0.006 | -0.012 | -0.063 | 0.279 | 1.216 | 0.006 |
| F12 | -0.804 | -0.249 | -5.889 | 0.039 | 0.018 | -0.013 | -0.024 | -0.094 | 0.175 | 0.002 |
| C13 | -1.263 | 1.166 | -4.042 | -0.091 | 0.003 | 0.002 | 2.045 | -2.512 | 0.070 | 0.097 |
| C14 | -1.077 | 1.431 | -2.716 | -0.026 | 0.040 | -0.033 | 0.250 | -0.786 | 2.986 | 0.068 |
| N15 | -0.768 | 1.724 | 0.183 | -0.005 | -0.080 | 0.074 | -0.393 | 0.704 | -3.646 | 0.162 |
| O16 | -0.459 | 1.716 | 1.493 | 0.035 | 0.002 | 0.012 | -0.157 | -1.423 | 0.516 | 0.001 |
| H17 | 1.060 | 0.167 | 5.475 | -0.015 | 0.075 | 0.002 | 0.218 | -1.838 | -1.015 | 0.072 |
| H18 | 0.446 | -1.522 | 5.482 | -0.065 | 0.066 | 0.032 | -0.285 | -0.461 | 0.195 | 0.003 |
| H19 | 2.218 | -1.301 | 5.118 | 0.005 | -0.062 | -0.055 | -2.038 | 0.786 | 0.125 | 0.033 |
| H20 | 0.180 | 1.053 | 3.663 | 0.007 | -0.003 | -0.016 | 0.326 | -0.954 | -0.026 | -0.003 |
| H21 | 0.644 | -1.215 | 0.470 | 0.052 | -0.022 | -0.021 | 0.374 | -0.865 | 0.322 | -0.016 |
| H22 | 0.419 | -1.588 | -1.728 | 0.041 | -0.043 | 0.036 | -0.812 | 1.418 | -1.637 | 0.077 |
| H23 | 0.164 | -2.053 | -4.207 | 0.001 | -0.100 | -0.005 | -0.414 | 2.469 | 0.919 | 0.126 |
| H24 | -1.529 | 1.910 | -4.686 | 0.071 | 0.009 | 0.020 | -1.094 | 1.688 | -1.678 | 0.048 |
| H25 | -1.385 | 2.413 | -2.249 | 0.001 | 0.088 | 0.007 | 0.411 | -1.380 | -0.625 | 0.063 |

Sum of the work: 1.752 eV. Energy above the relaxed shape: 1.766 eV